Enthalpies of isomers, calculated (isolated molecules, 298.15 K)

C14H16FN3O (±0.8 kcal/mol):

isomer: ΔH relative to the lowest isomer listed (kcal/mol)
CNc1c(F)cncc1Cc1cnccc1CCO: 25.3
Nc1cccc2ncc(O[C@H]3CCCC[C@@H]3F)nc12: 0.0

C7H15B2BrO4S2 (±0.3 kcal/mol):

CS[C@]1(B(O)O)CC[C@@](Br)(B(O)O)CCS1: 0.0
CS[C@]1(B(O)O)CC[C@](Br)(B(O)O)CCS1: 0.7

C20H13N3 (±1 kcal/mol):

C(#Cc1cccc2[nH]cnc12)c1c2c(cc3cccnc13)CC2: 49.6
N#Cc1cc(Cc2ccnc3ccncc23)cc2ccccc12: 0.0

C7H13FN2O3S (±0.2 kcal/mol):

CC(=O)N[C@H]1CC[C@H](F)[C@@H]1S(N)(=O)=O: 0.5
CC(=O)N[C@H]1CC[C@@H](F)[C@H]1S(N)(=O)=O: 2.6
CC(=O)N[C@H]1CC[C@@H](F)[C@@H]1S(N)(=O)=O: 0.0
CC(=O)N[C@H]1CC[C@H](F)[C@H]1S(N)(=O)=O: 4.7

C6H6F2S (±0.4 kcal/mol):

FC(F)Cc1ccsc1: 0.0
FC[C@H](F)c1cccs1: 10.8
Cc1ccc(C(F)F)s1: 1.5
FC(F)Cc1cccs1: 0.6

C5H10N2O2S (±0.2 kcal/mol):

C[S@](=O)C[C@@](N)(O)CC#N: 0.0
C[S@](=O)C[C@](N)(O)CC#N: 0.4

C11H10OS (±0.2 kcal/mol):

C#C/C=C/OCC(=C)c1cccs1: 0.0
C#C/C=C\OCC(=C)c1cccs1: 0.3

C11H14N2 (±0.2 kcal/mol):

NC/C=C\C=C/c1ccc(N)cc1: 3.9
NC/C=C/C=C\c1ccc(N)cc1: 2.4
NC/C=C/C=C/c1ccc(N)cc1: 0.0
NC/C=C\C=C\c1ccc(N)cc1: 1.4